## Bond lengths and angles, computed (isolated molecules, atoms numbered as in the SMILES, hydrogens last)

### CSc1coc(C(N)=O)n1

bond: length (Å)
C1-S2: 1.805
S2-C3: 1.742
C3:C4: 1.357
C4:O5: 1.361
O5:C6: 1.343
C6-C7: 1.491
C7-N8: 1.351
C7=O9: 1.212
C6:N10: 1.295
N10:C3: 1.391

angle: value (degrees)
C1-S2-C3: 99.0
S2-C3-C4: 127.7
S2-C3-N10: 123.9
C4-C3-N10: 108.3
C3-C4-O5: 108.5
C4-O5-C6: 104.1
O5-C6-C7: 118.2
O5-C6-N10: 114.9
C7-C6-N10: 126.9
C6-C7-N8: 112.4
C6-C7-O9: 122.1
N8-C7-O9: 125.5
C6-N10-C3: 104.1

### CC(=S)OCc1ccc([N+](=O)[O-])cc1

bond: length (Å)
C1-C2: 1.496
C2=S3: 1.628
C2-O4: 1.338
O4-C5: 1.435
C5-C6: 1.503
C6:C7: 1.395
C7:C8: 1.387
C8:C9: 1.387
C9-N10: 1.469
N10=O11: 1.222
N10-O12: 1.222
C9:C13: 1.385
C13:C14: 1.388
C14:C6: 1.392

angle: value (degrees)
C1-C2-S3: 125.0
C1-C2-O4: 109.4
S3-C2-O4: 125.6
C2-O4-C5: 118.4
O4-C5-C6: 111.8
C5-C6-C7: 119.9
C5-C6-C14: 120.4
C7-C6-C14: 119.7
C6-C7-C8: 120.6
C7-C8-C9: 118.3
C8-C9-N10: 118.8
C8-C9-C13: 122.5
N10-C9-C13: 118.8
C9-N10-O11: 117.6

### CO[C@H](Oc1ncccn1)[C@H]1C[C@H]([N+](=O)[O-])SCC[C@]1(N)C(F)F

bond: length (Å)
C1-O2: 1.418
O2-C3: 1.396
C3-O4: 1.418
O4-C5: 1.343
C5:N6: 1.326
N6:C7: 1.337
C7:C8: 1.383
C8:C9: 1.390
C9:N10: 1.329
C3-C11: 1.526
C11-C12: 1.535
C12-C13: 1.524
C13-N14: 1.504
N14=O15: 1.219
N14-O16: 1.222
C13-S17: 1.812
S17-C18: 1.808
C18-C19: 1.534
C19-C20: 1.542
C20-N21: 1.468
C20-C22: 1.537
C22-F23: 1.367
C22-F24: 1.362
N10:C5: 1.333
C20-C11: 1.548

angle: value (degrees)
C1-O2-C3: 113.2
O2-C3-O4: 108.0
O2-C3-C11: 110.3
O4-C3-C11: 107.6
C3-O4-C5: 118.2
O4-C5-N6: 119.4
O4-C5-N10: 112.7
N6-C5-N10: 127.9
C5-N6-C7: 115.3
N6-C7-C8: 122.6
C7-C8-C9: 116.2
C8-C9-N10: 122.7
C9-N10-C5: 115.3
C3-C11-C12: 113.2

### CO[C@H](Oc1ncccn1)[C@H]1C[C@@H]([N+](=O)[O-])SCC[C@@]1(N)C(F)F

bond: length (Å)
C1-O2: 1.422
O2-C3: 1.390
C3-O4: 1.431
O4-C5: 1.345
C5:N6: 1.327
N6:C7: 1.337
C7:C8: 1.382
C8:C9: 1.390
C9:N10: 1.329
C3-C11: 1.526
C11-C12: 1.532
C12-C13: 1.538
C13-N14: 1.513
N14=O15: 1.222
N14-O16: 1.220
C13-S17: 1.787
S17-C18: 1.814
C18-C19: 1.521
C19-C20: 1.534
C20-N21: 1.459
C20-C22: 1.533
C22-F23: 1.362
C22-F24: 1.365
N10:C5: 1.333
C20-C11: 1.557

angle: value (degrees)
C1-O2-C3: 113.7
O2-C3-O4: 109.2
O2-C3-C11: 108.8
O4-C3-C11: 105.8
C3-O4-C5: 120.3
O4-C5-N6: 119.7
O4-C5-N10: 112.8
N6-C5-N10: 127.5
C5-N6-C7: 115.7
N6-C7-C8: 122.5
C7-C8-C9: 116.1
C8-C9-N10: 122.8
C9-N10-C5: 115.4
C3-C11-C12: 109.4

### CO[C@H](Oc1ncccn1)[C@@H]1C[C@H]([N+](=O)[O-])SCC[C@@]1(N)C(F)F

bond: length (Å)
C1-O2: 1.422
O2-C3: 1.381
C3-O4: 1.443
O4-C5: 1.340
C5:N6: 1.334
N6:C7: 1.329
C7:C8: 1.391
C8:C9: 1.382
C9:N10: 1.337
C3-C11: 1.525
C11-C12: 1.538
C12-C13: 1.517
C13-N14: 1.516
N14=O15: 1.220
N14-O16: 1.220
C13-S17: 1.795
S17-C18: 1.810
C18-C19: 1.524
C19-C20: 1.538
C20-N21: 1.455
C20-C22: 1.535
C22-F23: 1.362
C22-F24: 1.359
N10:C5: 1.328
C20-C11: 1.553

angle: value (degrees)
C1-O2-C3: 112.8
O2-C3-O4: 106.2
O2-C3-C11: 109.7
O4-C3-C11: 108.8
C3-O4-C5: 118.6
O4-C5-N6: 113.4
O4-C5-N10: 119.0
N6-C5-N10: 127.6
C5-N6-C7: 115.2
N6-C7-C8: 122.9
C7-C8-C9: 116.2
C8-C9-N10: 122.5
C9-N10-C5: 115.6
C3-C11-C12: 109.4

### CC(=O)OCC(=O)O[C@H](C)CN

bond: length (Å)
C1-C2: 1.496
C2=O3: 1.202
C2-O4: 1.354
O4-C5: 1.414
C5-C6: 1.514
C6=O7: 1.200
C6-O8: 1.337
O8-C9: 1.449
C9-C10: 1.510
C9-C11: 1.517
C11-N12: 1.459

angle: value (degrees)
C1-C2-O3: 126.3
C1-C2-O4: 110.8
O3-C2-O4: 122.9
C2-O4-C5: 114.1
O4-C5-C6: 110.9
C5-C6-O7: 124.9
C5-C6-O8: 109.5
O7-C6-O8: 125.6
C6-O8-C9: 116.0
O8-C9-C10: 109.6
O8-C9-C11: 105.3
C10-C9-C11: 113.7
C9-C11-N12: 109.3